Reaction energies, computed (isolated molecules, 298.15 K, ±0.6 kcal/mol)

reaction: type; reaction enthalpy (kcal/mol)
- C=CN1CCOC(S)C1 + Cl → CC(Cl)N1CCOC(S)C1: addition of hydrogen chloride to the C=C bond; -16.6
- C=CN1CCOC(S)C1 + Br → SC1CN(CCBr)CCO1: addition of hydrogen bromide to the C=C bond; -12.0
- C=CN1CCOC(S)C1 + Br → CC(Br)N1CCOC(S)C1: addition of hydrogen bromide to the C=C bond; -19.4
- C=CN1CCOC(S)C1 + Cl → SC1CN(CCCl)CCO1: addition of hydrogen chloride to the C=C bond; -9.4